## Computed isomers (isolated molecules, 298.15 K, machine-learned potential, ±1 kJ/mol)

### C8H14N3OP

isomer,relative enthalpy (kJ/mol)
CNC[P@](C)c1cccn1/C=N\O,3
CNC[P@](C)c1cccn1/C=N/O,0

### C10H7NO2

isomer,relative enthalpy (kJ/mol)
C#C/C=C/c1ccc([N+](=O)[O-])cc1,0
C#C/C=C\c1ccc([N+](=O)[O-])cc1,2

### C4H9OP

isomer,relative enthalpy (kJ/mol)
CC(=O)P(C)C,100
CP(C)/C=C\O,123
C=CP(C)(C)=O,0
OCC/C=C/P,190
COC/C=C/P,237
CP(C)CC=O,101
C=CC[P@H]CO,192
CP(C)[C@H]1CO1,207

### C11H13NO2

isomer,relative enthalpy (kJ/mol)
CC(=O)Nc1cccc(/C=C/CO)c1,0
CC(=O)Nc1cccc(/C=C\CO)c1,2